Conformers, computed (gas phase, atoms numbered as in the SMILES, hydrogens last, from a machine-learned potential, ±0.1 kcal/mol):

**CS[C@H]1CCCC[C@@H]1O**

conformer	shape	relative energy (kcal/mol)
1	C1-S2-C3-C4 -59°; C7-C8-O9-H23 -165°; S2 on C3 equatorial; O9 on C8 equatorial	0.00
2	C1-S2-C3-C4 85°; C7-C8-O9-H23 -168°; S2 on C3 equatorial; O9 on C8 equatorial	0.55
3	C1-S2-C3-C4 156°; C7-C8-O9-H23 55°; S2 on C3 equatorial; O9 on C8 equatorial	2.53
4	C1-S2-C3-C4 158°; C7-C8-O9-H23 55°; S2 on C3 axial; O9 on C8 axial	3.23
5	C1-S2-C3-C4 75°; C7-C8-O9-H23 58°; S2 on C3 axial; O9 on C8 axial	3.45

**CS[C@H]1CCCC[C@H]1OC(C)=O**

conformer	shape	relative energy (kcal/mol)
1	C1-S2-C3-C4 170°; C7-C8-O9-C10 -134°; C8-O9-C10-C11 -171°; S2 on C3 equatorial; O9 on C8 axial	0.00
2	C1-S2-C3-C4 77°; C7-C8-O9-C10 -84°; C8-O9-C10-C11 -178°; S2 on C3 equatorial; O9 on C8 axial	1.68
3	C1-S2-C3-C4 75°; C7-C8-O9-C10 -165°; C8-O9-C10-C11 -177°; S2 on C3 axial; O9 on C8 equatorial	1.76
4	C1-S2-C3-C4 76°; C7-C8-O9-C10 -84°; C8-O9-C10-C11 -179°; S2 on C3 equatorial; O9 on C8 axial	1.96
5	C1-S2-C3-C4 165°; C7-C8-O9-C10 -92°; C8-O9-C10-C11 -177°	6.64